**Heats of reaction (computed, isolated molecules, 298.15 K, ±0.6 kcal/mol)**

reaction: ΔH (kcal/mol)
C=CCC(C=O)=NO + CO ⇌ C=CCC(=NO)C(O)OC: -9.4
C=CCC(C=O)=NO + Cl ⇌ O=CC(CCCCl)=NO: -15.3
[C-]#[N+]CS(C)(=O)=O ⇌ CS(=O)(=O)CC#N: -23.8
[C-]#[N+]CS(C)(=O)=O + ClCl ⇌ [C-]#[N+]CS(=O)(=O)CCl + Cl: -22.4